Isomers (calculated, isolated molecules, 298.15 K)

C15H14FNO2 (±0.8 kcal/mol):

isomer	relative enthalpy (kcal/mol)
CC(=O)Nc1cc(/C=C/CO)cc2c(F)cccc12	4.6
CCc1c(F)cc(C)cc1C(=O)Oc1ccccn1	0.0

C9H11FOSi (±0.2 kcal/mol):

isomer	relative enthalpy (kcal/mol)
O[C@H]([SiH3])/C=C\c1ccc(F)cc1	1.9
O[C@H]([SiH3])/C=C/c1ccc(F)cc1	0.0